Enthalpies of isomers (computed, isolated molecules, 298.15 K, machine-learned potential, ±1 kJ/mol):

**C16H15NO**

isomer,enthalpy above the lowest of these (kJ/mol)
COc1ccc(/C=C/C=N/c2ccccc2)cc1,0
COc1ccc(/C=C/C=N\c2ccccc2)cc1,9
COc1ccc(/C=C\C=N\c2ccccc2)cc1,13
COc1ccc(/C=C\C=N/c2ccccc2)cc1,22

**C6H10F3NO2**

isomer,enthalpy above the lowest of these (kJ/mol)
CN(C)C/C(O)=C\OC(F)(F)F,0
CN(C)C/C(O)=C/OC(F)(F)F,1

**C3H3BrF3N**

isomer,enthalpy above the lowest of these (kJ/mol)
FC(F)(F)[C@H]1N[C@@H]1Br,0
FC(F)(F)[C@H]1N[C@H]1Br,13

**C7H10O6S**

isomer,enthalpy above the lowest of these (kJ/mol)
CC(=O)O/C=C/C(=O)OCS(C)(=O)=O,0
CC(=O)O/C=C\C(=O)OCS(C)(=O)=O,7